One bond to hydrogen stretched or pressed, calculated positions (Å) and forces (eV/Å, ±0.009). Atoms in the order of the SMILES, hydrogens last

| molecule | bond | relaxed length (Å) | length (Å) | force on H, away from its neighbour (eV/Å) | energy above the relaxed shape (eV) |
| --- | --- | --- | --- | --- | --- |
| C=CCNC(=O)NC#CC | C3–H14 | 1.091 | 1.419 | -4.279 | 0.958 |

## C=CCNC(=O)NC#CC

atom x y z Fx Fy Fz
C1 1.162 -2.206 0.874 -0.017 0.071 -0.095
C2 0.848 -1.689 2.059 -0.368 0.090 0.241
C3 0.310 -0.305 2.289 -2.899 -0.152 1.493
N4 0.068 0.442 1.080 -0.143 -0.282 0.328
C5 0.957 1.371 0.650 0.027 0.099 0.001
O6 1.899 1.791 1.291 0.011 -0.001 0.018
N7 0.698 1.865 -0.629 0.005 -0.034 0.054
C8 -0.243 1.382 -1.465 -0.084 -0.038 -0.063
C9 -1.103 0.912 -2.169 0.077 0.037 0.056
C10 -2.132 0.360 -3.046 -0.027 0.009 -0.001
H11 1.052 -1.637 -0.040 -0.007 -0.032 0.023
H12 1.548 -3.210 0.792 0.028 0.005 0.013
H13 0.980 -2.283 2.956 0.004 0.023 -0.007
H14 -0.892 -0.384 3.039 3.653 0.227 -2.218
H15 1.019 0.274 2.879 -0.266 0.005 0.175
H16 -0.611 0.102 0.420 -0.013 -0.020 -0.006
H17 1.364 2.544 -0.952 0.007 0.006 -0.005
H18 -2.042 -0.722 -3.120 -0.001 -0.005 -0.005
H19 -3.130 0.600 -2.685 0.012 -0.002 -0.007
H20 -2.026 0.774 -4.048 0.002 -0.003 0.009